Bond dissociation enthalpy by substituent, calculated (isolated molecules, 298.15 K, ±0.6 kcal/mol)

substituent: molecule | product | bond dissociation enthalpy (kcal/mol)
mercapto: NCC(N)C(=O)NCS | NCC(N)[C]=O + [NH]CS | 99.5
hydroxy: NCC(N)C(=O)NCO | NCC(N)[C]=O + [NH]CO | 99.7
nitro: NCC(N)C(=O)NC[N+](=O)[O-] | NCC(N)[C]=O + [NH]C[N+](=O)[O-] | 100.0
methoxy: COCNC(=O)C(N)CN | COC[NH] + NCC(N)[C]=O | 100.2
hydroxymethyl: NCC(N)C(=O)NCCO | NCC(N)[C]=O + [NH]CCO | 100.3

ethyl: C=Cc1cccc(C(=O)CCC)c1 | C=Cc1c[c]cc(C(=O)CCC)c1 + [H] | 112.8
methoxycarbonyl: C=Cc1cccc(C(=O)CC(=O)OC)c1 | C=Cc1c[c]cc(C(=O)CC(=O)OC)c1 + [H] | 112.8
hydroxymethyl: C=Cc1cccc(C(=O)CCO)c1 | C=Cc1c[c]cc(C(=O)CCO)c1 + [H] | 112.9
carboxy: C=Cc1cccc(C(=O)CC(=O)O)c1 | C=Cc1c[c]cc(C(=O)CC(=O)O)c1 + [H] | 112.9
acetamido: C=Cc1cccc(C(=O)CNC(C)=O)c1 | C=Cc1c[c]cc(C(=O)CNC(C)=O)c1 + [H] | 113.1

dimethylamino: CN(C)c1ccc2ccc(O)nc2c1 | CN(C)c1c[c]c2ccc(O)nc2c1 + [H] | 112.5
vinyl: C=Cc1ccc2ccc(O)nc2c1 | C=Cc1c[c]c2ccc(O)nc2c1 + [H] | 112.8
H: Oc1ccc2ccccc2n1 | Oc1ccc2[c]cccc2n1 + [H] | 112.9
formyl: O=Cc1ccc2ccc(O)nc2c1 | O=Cc1c[c]c2ccc(O)nc2c1 + [H] | 113.0
bromo: Oc1ccc2ccc(Br)cc2n1 | Oc1ccc2[c]cc(Br)cc2n1 + [H] | 113.0